Heats of reaction, calculated (gas phase, 298.15 K, machine-learned potential, ±0.6 kcal/mol)

reaction,type,ΔH (kcal/mol),Gibbs energy of reaction (kcal/mol),log10 K
C=CCCC(=S)CCO + hydrogen bromide (Br) = CC(Br)CCC(=S)CCO,addition of hydrogen bromide to the C=C bond,-17.7,-7.0,5.1
C=CCCC=S + hydrogen chloride (Cl) = CC(Cl)CCC=S,addition of hydrogen chloride to the C=C bond,-18.2,-7.2,5.3
CC#CCC(=S)OC + hydrogen ([H][H]) = CC=CCC(=S)OC,hydrogenation of the C#C bond to C=C,-40.5,-30.8,22.6
CC#CCC(O)=S + chlorine (ClCl) = OC(=S)CC#CCCl + hydrogen chloride (Cl),chlorination of a saturated carbon,-23.8,-22.9,16.8
CC(=O)CC(=S)CO + chlorine (ClCl) = CC(=O)CC(=S)C(O)Cl + hydrogen chloride (Cl),chlorination of a saturated carbon,-32.2,-32.0,23.5
CC(=O)NCC=S + chlorine (ClCl) = CC(=O)NC(Cl)C=S + hydrogen chloride (Cl),chlorination of a saturated carbon,-28.6,-28.1,20.6